Computed positions (Å), a molecule relaxed and distorted. Atoms in the order of the SMILES, hydrogens last

C[Si](C)(C)/C=C/C(=O)CC(N)=O:

Relaxed:
C1: at (-0.918, -2.915, -0.373)
Si2: at (-1.572, -1.185, -0.134)
C3: at (-2.353, -0.548, -1.704)
C4: at (-2.806, -1.137, 1.264)
C5: at (-0.148, -0.052, 0.313)
C6: at (1.132, -0.449, 0.397)
C7: at (2.271, 0.454, 0.662)
O8: at (3.415, 0.085, 0.454)
C9: at (2.011, 1.874, 1.127)
C10: at (1.979, 2.822, -0.067)
N11: at (3.133, 2.849, -0.778)
O12: at (1.005, 3.496, -0.334)
H13: at (-1.731, -3.596, -0.627)
H14: at (-0.186, -2.958, -1.180)
H15: at (-0.444, -3.290, 0.534)
H16: at (-2.710, 0.473, -1.578)
H17: at (-1.639, -0.554, -2.528)
H18: at (-3.203, -1.168, -1.991)
H19: at (-2.358, -1.486, 2.195)
H20: at (-3.176, -0.124, 1.428)
H21: at (-3.666, -1.774, 1.046)
H22: at (-0.360, 1.000, 0.491)
H23: at (1.428, -1.473, 0.197)
H24: at (2.840, 2.152, 1.776)
H25: at (1.074, 1.981, 1.659)
H26: at (3.144, 3.370, -1.636)
H27: at (3.839, 2.154, -0.611)

275.5 kJ/mol higher:
C1: at (-0.901, -2.892, -0.401)
Si2: at (-1.594, -1.220, -0.132)
C3: at (-2.324, -0.524, -1.670)
C4: at (-2.811, -1.080, 1.184)
C5: at (-0.150, -0.015, 0.299)
C6: at (1.111, -0.535, 0.373)
C7: at (2.299, 0.393, 0.691)
O8: at (3.326, 0.131, 0.469)
C9: at (1.989, 1.891, 1.135)
C10: at (1.994, 2.791, -0.130)
N11: at (3.151, 2.822, -0.815)
O12: at (1.000, 3.565, -0.396)
H13: at (-1.785, -3.606, -0.623)
H14: at (-0.119, -2.969, -1.202)
H15: at (-0.515, -3.389, 0.551)
H16: at (-2.728, 0.418, -1.607)
H17: at (-1.646, -0.541, -2.503)
H18: at (-3.245, -1.227, -2.009)
H19: at (-2.417, -1.460, 2.162)
H20: at (-3.131, -0.167, 1.433)
H21: at (-3.688, -1.735, 1.025)
H22: at (-0.298, 1.032, 0.436)
H23: at (1.435, -1.485, 0.214)
H24: at (2.907, 2.099, 1.776)
H25: at (1.084, 1.992, 1.595)
H26: at (3.142, 3.296, -1.556)
H27: at (3.858, 2.186, -0.644)